## Enthalpies of isomers (computed, isolated molecules, 298.15 K, from a machine-learned potential, ±0.4 kcal/mol)

### C12H15F3N2O3

| isomer | relative enthalpy (kcal/mol) |
| --- | --- |
| O[C@@H]([C@H]1CCc2onnc21)C1(OC(F)(F)F)CCCC1 | 0.0 |
| O[C@@H]([C@@H]1CCc2onnc21)C1(OC(F)(F)F)CCCC1 | 1.7 |

### C9H14OS

| isomer | relative enthalpy (kcal/mol) |
| --- | --- |
| CS[C@@H]1CCC=C[C@H]1C(C)=O | 0.0 |
| C=CCC1=CCC[C@@H]1[S@](C)=O | 29.3 |
| C=C(C)C1=CCC[C@@H]1[S@@](C)=O | 23.6 |
| CS/C(=C\CC(C)=O)C1CC1 | 24.2 |
| C[S@@](=O)C1=C[C@@H](C2CCC2)C1 | 61.9 |